Torsional energies (computed, isolated molecules, the rest relaxed at each angle, atoms numbered as in the SMILES, hydrogens last, from a machine-learned potential, ±0.004 eV)

**C=CC[SiH3]**

C1-C2-C3-Si4 angle (degrees)  relative energy (eV)
0                             0.060
60                            0.061
120                           0.008
180                           0.142
240                           0.008
300                           0.061

**CS(=O)(=O)[C@@H]1CC(=O)OC1=O**

C1-S2-C5-C6 angle (degrees)  relative energy (eV)
0                            0.383
60                           0.157
120                          0.169
180                          0.000
240                          0.257
300                          0.219